Binding of pairs of molecules (calculated, isolated molecules, best geometry found, against the relaxed molecules far apart, from a machine-learned potential, ±0.1 kcal/mol)

{"pair": "NCC([SiH3])=S with C#N (hydrogen cyanide)", "energy_gained_on_contact_kcal_per_mol": 6.2}
{"pair": "CCS with c1ccncc1 (pyridine)", "energy_gained_on_contact_kcal_per_mol": 3.8}
{"pair": "FC[C@@H]1CCN1 with c1ccccc1 (benzene)", "energy_gained_on_contact_kcal_per_mol": 4.7}
{"pair": "FC(F)Cl with F (hydrogen fluoride)", "energy_gained_on_contact_kcal_per_mol": 3.1}
{"pair": "OCCC=S with Cl (hydrogen chloride)", "energy_gained_on_contact_kcal_per_mol": 6.0}
{"pair": "COCSCF with CC(=O)O (acetic acid)", "energy_gained_on_contact_kcal_per_mol": 7.4}